**Calculated bond lengths and angles (isolated molecules, atoms numbered as in the SMILES, hydrogens last)**

O=C1OC[C@H](OC(F)(F)F)[C@@H]1c1ccncc1

| bond | length (Å) |
| --- | --- |
| O1=C2 | 1.191 |
| C2-O3 | 1.358 |
| O3-C4 | 1.432 |
| C4-C5 | 1.521 |
| C5-O6 | 1.435 |
| O6-C7 | 1.341 |
| C7-F8 | 1.335 |
| C7-F9 | 1.341 |
| C7-F10 | 1.315 |
| C5-C11 | 1.524 |
| C11-C12 | 1.498 |
| C12:C13 | 1.390 |
| C13:C14 | 1.389 |
| C14:N15 | 1.336 |
| N15:C16 | 1.334 |
| C16:C17 | 1.389 |
| C11-C2 | 1.526 |
| C17:C12 | 1.391 |

| angle | value (degrees) |
| --- | --- |
| O1-C2-O3 | 122.9 |
| O1-C2-C11 | 128.4 |
| O3-C2-C11 | 108.8 |
| C2-O3-C4 | 110.7 |
| O3-C4-C5 | 105.5 |
| C4-C5-O6 | 109.8 |
| C4-C5-C11 | 101.5 |
| O6-C5-C11 | 107.9 |
| C5-O6-C7 | 115.1 |
| O6-C7-F8 | 112.3 |
| O6-C7-F9 | 112.2 |
| O6-C7-F10 | 108.5 |
| F8-C7-F9 | 106.4 |
| F8-C7-F10 | 108.7 |

CC(=O)Cc1cccc(N(C)C)c1

| bond | length (Å) |
| --- | --- |
| C1-C2 | 1.506 |
| C2=O3 | 1.212 |
| C2-C4 | 1.518 |
| C4-C5 | 1.511 |
| C5:C6 | 1.391 |
| C6:C7 | 1.391 |
| C7:C8 | 1.386 |
| C8:C9 | 1.407 |
| C9-N10 | 1.388 |
| N10-C11 | 1.448 |
| N10-C12 | 1.449 |
| C9:C13 | 1.403 |
| C13:C5 | 1.393 |

| angle | value (degrees) |
| --- | --- |
| C1-C2-O3 | 122.3 |
| C1-C2-C4 | 116.3 |
| O3-C2-C4 | 121.3 |
| C2-C4-C5 | 109.5 |
| C4-C5-C6 | 121.3 |
| C4-C5-C13 | 118.6 |
| C6-C5-C13 | 120.1 |
| C5-C6-C7 | 119.0 |
| C6-C7-C8 | 121.2 |
| C7-C8-C9 | 120.5 |
| C8-C9-N10 | 121.2 |
| C8-C9-C13 | 117.7 |
| N10-C9-C13 | 121.1 |
| C9-N10-C11 | 117.6 |

C=CCCN(C)/C=C/c1cccs1

| bond | length (Å) |
| --- | --- |
| C1=C2 | 1.332 |
| C2-C3 | 1.497 |
| C3-C4 | 1.535 |
| C4-N5 | 1.450 |
| N5-C6 | 1.442 |
| N5-C7 | 1.374 |
| C7=C8 | 1.349 |
| C8-C9 | 1.450 |
| C9:C10 | 1.373 |
| C10:C11 | 1.422 |
| C11:C12 | 1.363 |
| C12:S13 | 1.718 |
| S13:C9 | 1.730 |

| angle | value (degrees) |
| --- | --- |
| C1-C2-C3 | 123.9 |
| C2-C3-C4 | 112.9 |
| C3-C4-N5 | 114.9 |
| C4-N5-C6 | 116.7 |
| C4-N5-C7 | 118.1 |
| C6-N5-C7 | 117.9 |
| N5-C7-C8 | 126.5 |
| C7-C8-C9 | 124.0 |
| C8-C9-C10 | 126.7 |
| C8-C9-S13 | 123.2 |
| C10-C9-S13 | 110.1 |
| C9-C10-C11 | 113.5 |
| C10-C11-C12 | 112.5 |
| C11-C12-S13 | 111.4 |